Geometry (computed, gas phase, Å, at the energy minimum)

C=CO[C@@H](/C=C\C#CC)c1ccncc1, C13H13NO

Rotational constants (GHz): 0.781, 0.416, 0.309

28
C13H13NO
O -1.741 1.358 0.373
H 0.069 4.149 0.802
C -2.711 -0.965 -0.635
H 0.807 2.460 0.639
N -2.421 -3.176 -1.546
H -0.500 -3.910 -1.552
H -4.244 -2.238 -1.434
C -1.115 -3.061 -1.281
C 2.160 0.128 0.961
H -0.924 -0.160 2.393
C 1.118 -0.094 1.908
H -2.171 3.297 0.619
H 4.347 1.627 -0.858
H 3.861 0.200 -1.774
C -0.540 -1.943 -0.698
C -1.354 -0.862 -0.367
H 0.071 0.719 -0.379
C -0.069 3.088 0.670
H -3.383 -0.155 -0.401
H 5.039 0.053 -0.467
H 1.419 -0.368 2.910
C -0.186 0.022 1.623
C -0.735 0.361 0.268
C -1.318 2.635 0.565
C 4.131 0.562 -0.784
H 0.524 -1.913 -0.504
C 3.052 0.323 0.168
C -3.188 -2.136 -1.218

c1ccc(OC[C@@H]2CCCNCC2)cc1, C13H19NO

Rotational constants (GHz): 1.862, 0.233, 0.214

34
C13H19NO
C -0.692 2.944 0.130
H -2.900 -3.931 -3.222
H 1.159 -2.983 -0.564
C -1.918 -2.537 -1.938
H 1.043 0.308 2.750
C -0.775 -2.258 -1.185
N 0.336 3.104 2.388
C -2.011 -3.726 -2.642
C 0.269 -3.178 -1.141
H -2.716 -1.809 -1.954
H 1.129 2.005 -0.587
H 0.976 -5.080 -1.820
H 0.836 4.324 0.730
C 0.160 -4.371 -1.857
H -0.887 3.558 -0.752
H -1.660 2.606 0.506
H 0.529 -1.473 1.015
C -0.041 3.831 1.179
C 0.379 -0.733 0.222
H -0.361 1.272 -1.154
C -0.970 -4.653 -2.607
O -0.777 -1.067 -0.530
H 0.468 3.769 3.134
C 1.560 2.326 2.219
C 1.297 0.869 1.848
H 2.203 2.787 1.457
H -1.044 -5.579 -3.158
C 0.188 0.648 0.816
H 2.121 2.346 3.154
C 0.118 1.715 -0.279
H 2.235 0.448 1.469
H -0.743 4.615 1.463
H -0.772 0.646 1.337
H 1.261 -0.744 -0.429

CCN(C=O)C[N+](=O)[O-], C4H8N2O3

Rotational constants (GHz): 2.014, 1.320, 0.966

17
C4H8N2O3
H -0.588 0.501 1.475
C -1.129 -0.607 -1.431
O -0.490 -2.137 1.305
C 0.258 2.123 0.316
N -0.259 -0.170 -0.467
H 0.173 2.544 -0.684
N 0.632 -2.017 0.853
C -0.622 0.894 0.458
C 0.884 -0.953 -0.214
H -0.041 2.881 1.038
H -2.027 0.021 -1.502
H 1.306 1.888 0.499
H -1.662 1.151 0.257
H 1.171 -1.512 -1.098
O 1.611 -2.670 1.169
H 1.716 -0.374 0.171
O -0.932 -1.563 -2.145